**Calculated proton affinities (gas phase, 298.15 K, machine-learned potential, ±1.9 kJ/mol)**

**CC(C)C1OSCC1C**

{"ion_formed": "CC(C)C1O[SH+]CC1C", "atom": "S", "proton_affinity_kj_per_mol": 858}
{"ion_formed": "CC(C)C1[OH+]SCC1C", "atom": "O", "proton_affinity_kj_per_mol": 819}

**CC(C)C1SC1CN**

{"ion_formed": "CC(C)C1SC1C[NH3+]", "atom": "N", "proton_affinity_kj_per_mol": 924}
{"ion_formed": "CC(C)C1[SH+]C1CN", "atom": "S", "proton_affinity_kj_per_mol": 855}

**CC(C)N1CCNC1**

{"ion_formed": "CC(C)[NH+]1CCNC1", "atom": "N", "proton_affinity_kj_per_mol": 971}
{"ion_formed": "CC(C)N1CC[NH2+]C1", "atom": "N", "proton_affinity_kj_per_mol": 946}